Reaction enthalpies from bond strengths (computed, isolated molecules, 298.15 K, bond dissociation enthalpies in kcal/mol, ±0.5 kcal/mol)

C=C(CN)COC=CC#N + O → NCO + C=CCOC=CC#N
Broken: C-C in C=C(CN)COC=CC#N 93.9, O-H in O 118.6
Formed: C-O in NCO 92.4, C-H in C=CCOC=CC#N 109.5
ΔH = 212.5 - 201.9 = 10.6 kcal/mol

CC(C)(C)CCF + C → CCCF + CC(C)C
Broken: C-C in CC(C)(C)CCF 86.2, C-H in C 104.7
Formed: C-C in CCCF 90.7, C-H in CC(C)C 96.8
ΔH = 190.9 - 187.5 = 3.4 kcal/mol